# Calculated proton affinities (gas phase, 298.15 K, ±2 kJ/mol)

## CC(C)C1(C(=O)O)CC1

{"ion_formed": "CC(C)C1(C(O)=[OH+])CC1", "atom": "O", "proton_affinity_kj_per_mol": 836.6}

## CCCC(O)CC(N)=O

{"ion_formed": "CCCC(O)CC(N)=[OH+]", "atom": "O", "proton_affinity_kj_per_mol": 920.3}

## C=CC1CCCC([N+](=O)[O-])N1

{"ion_formed": "C=CC1CCCC([N+](=O)[O-])[NH2+]1", "atom": "N", "proton_affinity_kj_per_mol": 887.8}